Proton affinities (calculated, isolated molecules, 298.15 K, ±2 kJ/mol)

O=[N+]([O-])c1ncc[nH]1:

ion formed: atom | proton affinity (kJ/mol)
O=[N+]([O-])c1[nH]cc[nH+]1: N | 870

COC1CCCC(N(C)C)N1:

COC1CCCC([NH+](C)C)N1: N | 979
COC1CCCC(N(C)C)[NH2+]1: N | 959